Calculated positions (Å), relaxed molecules. Atoms in the order of the SMILES, hydrogens last

25
C8H13N2OP
C 0.397 0.536 -2.759
P -0.326 0.992 -1.179
C -2.105 0.902 -1.419
O 0.146 2.297 -0.661
C 0.031 -0.436 -0.103
N -0.427 -1.583 -0.636
C -0.254 -2.712 0.048
C 0.376 -2.752 1.284
C 0.847 -1.566 1.823
C 0.685 -0.364 1.133
C 1.197 0.919 1.743
N 0.092 1.766 2.196
H 1.481 0.539 -2.664
H 0.056 -0.452 -3.063
H 0.105 1.279 -3.500
H -2.393 -0.086 -1.767
H -2.592 1.114 -0.468
H -2.397 1.660 -2.143
H -0.635 -3.614 -0.413
H 0.491 -3.690 1.808
H 1.341 -1.560 2.785
H 1.847 1.428 1.027
H 1.802 0.647 2.608
H -0.191 2.340 1.409
H 0.426 2.395 2.913

Bonds of each atom but hydrogen, with their lengths:
C1: P2 1.796, H13 1.088, H14 1.089, H15 1.089
P2: C1 1.796, C3 1.797, O4 1.481, C5 1.823
C3: P2 1.797, H16 1.086, H17 1.089, H18 1.088
O4: P2 1.481
C5: P2 1.823, N6 1.345, C10 1.400
N6: C5 1.345, C7 1.331
C7: N6 1.331, C8 1.388, H19 1.082
C8: C7 1.388, C9 1.385, H20 1.081
C9: C8 1.385, C10 1.395, H21 1.081
C10: C5 1.400, C9 1.395, C11 1.510
C11: C10 1.510, N12 1.464, H22 1.093, H23 1.090
N12: C11 1.464, H24 1.014, H25 1.011

Double bond: P2=O4
Aromatic bonds: C5:N6, C5:C10, N6:C7, C7:C8, C8:C9, C9:C10

SMILES: CP(C)(=O)c1ncccc1CN

16
C4H3F7O2
F 1.284 -0.249 -2.002
C 0.448 0.171 -1.010
C -0.033 -1.053 -0.277
O -1.031 -0.605 0.636
C -1.515 -1.558 1.450
F -2.092 -2.554 0.770
F -2.414 -1.009 2.238
F -0.562 -2.111 2.205
O 1.164 0.960 -0.106
C 1.187 2.291 -0.365
F 1.670 2.559 -1.575
F -0.034 2.823 -0.305
F 1.946 2.863 0.541
H -0.367 0.736 -1.459
H 0.804 -1.507 0.252
H -0.454 -1.754 -0.993

Bonds of each atom but hydrogen, with their lengths:
F1: C2 1.364
C2: F1 1.364, C3 1.506, O9 1.397, H14 1.089
C3: C2 1.506, O4 1.425, H15 1.089, H16 1.087
O4: C3 1.425, C5 1.344
C5: O4 1.344, F6 1.337, F7 1.316, F8 1.336
F6: C5 1.337
F7: C5 1.316
F8: C5 1.336
O9: C2 1.397, C10 1.356
C10: O9 1.356, F11 1.330, F12 1.333, F13 1.313
F11: C10 1.330
F12: C10 1.333
F13: C10 1.313

SMILES: F[C@@H](COC(F)(F)F)OC(F)(F)F

25
C6H15N3O
C -1.892 -1.315 -1.399
C -0.433 -1.293 -1.829
N -0.207 -0.171 -2.741
C 0.430 -1.179 -0.573
O 0.590 -2.143 0.158
N 0.946 0.049 -0.342
C 1.694 0.367 0.865
N 0.935 0.991 1.923
C 0.420 2.292 1.538
C -0.131 0.137 2.419
H -2.050 -2.093 -0.657
H -2.169 -0.353 -0.967
H -2.539 -1.511 -2.254
H -0.180 -2.262 -2.267
H 0.617 -0.326 -3.305
H -0.988 -0.080 -3.377
H 0.712 0.753 -1.025
H 2.098 -0.572 1.233
H 2.509 1.035 0.594
H -0.035 2.769 2.404
H -0.340 2.235 0.746
H 1.239 2.923 1.191
H 0.271 -0.838 2.681
H -0.569 0.595 3.305
H -0.930 -0.012 1.679

Bonds of each atom but hydrogen, with their lengths:
C1: C2 1.521, H11 1.087, H12 1.090, H13 1.090
C2: C1 1.521, N3 1.463, C4 1.528, H14 1.093
N3: C2 1.463, H15 1.010, H16 1.011
C4: C2 1.528, O5 1.220, N6 1.352
O5: C4 1.220
N6: C4 1.352, C7 1.455, H17 1.008
C7: N6 1.455, N8 1.444, H18 1.086, H19 1.088
N8: C7 1.444, C9 1.451, C10 1.453
C9: N8 1.451, H20 1.088, H21 1.099, H22 1.091
C10: N8 1.453, H23 1.087, H24 1.089, H25 1.099

Double bond: C4=O5

SMILES: C[C@@H](N)C(=O)NCN(C)C

15
C5H7N3
C 2.902 0.406 0.502
C 1.597 0.242 0.711
C 0.530 0.636 -0.268
C -0.244 -0.557 -0.743
C -1.545 -0.764 -0.530
N -2.329 0.176 0.184
N -3.522 -0.117 0.307
N -4.630 -0.273 0.487
H 3.269 0.854 -0.412
H 3.634 0.104 1.236
H 1.255 -0.213 1.634
H 0.996 1.133 -1.122
H -0.157 1.346 0.195
H 0.293 -1.321 -1.287
H -2.050 -1.650 -0.891

Bonds of each atom but hydrogen, with their lengths:
C1: C2 1.332, H9 1.082, H10 1.080
C2: C1 1.332, C3 1.501, H11 1.084
C3: C2 1.501, C4 1.499, H12 1.092, H13 1.091
C4: C3 1.499, C5 1.334, H14 1.081
C5: C4 1.334, N6 1.417, H15 1.082
N6: C5 1.417, N7 1.235
N7: N6 1.235, N8 1.133
N8: N7 1.133

Double bonds: C1=C2, C4=C5, N6=N7, N7=N8

SMILES: C=CC/C=C\N=[N+]=[N-]